Isomers (computed, isolated molecules, 298.15 K, ±0.3 kcal/mol)

C15H23N7O2

isomer: enthalpy above the lowest of these (kcal/mol)
C=C[C@H](O)CC[C@H](NNC)Oc1nc2nc(C)nnc2nc1CC: 0.0
C=C[C@H](O)CC[C@@H](NNC)Oc1nc2nc(C)nnc2nc1CC: 2.9

C7H13NO2

CC(C)(C)C/C(C=O)=N\O: 0.0
CC(C)(C)C/C(C=O)=N/O: 4.3